# Deprotonation enthalpies (calculated, isolated molecules, 298.15 K, from a machine-learned potential, ±0.6 kcal/mol)

## O=CC1CCCC(c2ccccc2)C1

ion formed                atom  deprotonation enthalpy (kcal/mol)
O=C[C-]1CCCC(c2ccccc2)C1  C     360.3

## O=P(O)(O)C1CCCC(C2CC2)C1

ion formed                   atom  deprotonation enthalpy (kcal/mol)
O=P([O-])(O)C1CCCC(C2CC2)C1  O     330.8

## O=P(O)(O)OC1CCCC(F)C1

ion formed                atom  deprotonation enthalpy (kcal/mol)
O=P([O-])(O)OC1CCCC(F)C1  O     326.1

## O=P(O)(O)OC1CCCCC1

ion formed             atom  deprotonation enthalpy (kcal/mol)
O=P([O-])(O)OC1CCCCC1  O     328.9